Computed tautomers (gas phase, 298.15 K, ±0.016 eV):

tautomer A,tautomer B,ΔH (A to B) (eV),ΔG (A to B) (eV)
C=CNC(=O)NN,C=CNC(O)=NN,0.496,0.488
C=CNC(=O)NN,CC=NC(=O)NN,-0.016,-0.078
C=CNC(=O)NN,CC=NC(O)=NN,0.537,0.526
C=CNC(=O)NN,C=CN=C(O)NN,0.729,0.738
C=CNC(N)=O,CC=NC(=N)O,0.622,0.614
C=CNC(N)=O,C=CN=C(N)O,0.626,0.629
C=CNC(N)=O,C=CNC(=N)O,0.645,0.630
C=CNC(N)=O,CC=NC(N)=O,-0.035,-0.065
CC#CNC(=O)NC1CCC1,CC#CN=C(O)NC1CCC1,0.423,0.450
CC#CNC(=O)NC1CCC1,CC#CNC(O)=NC1CCC1,0.832,0.846
CC#CNC(=O)NCC(C)=O,CC#CNC(O)=NCC(C)=O,0.812,0.877
CC#CNC(=O)NCC(C)=O,CC#CNC(=O)NC=C(C)O,0.344,0.412
CC#CNC(=O)NCC(C)=O,CC#CNC(O)=NC=C(C)O,0.984,1.035
CC#CNC(=O)NCC(C)=O,C=C(O)CNC(=O)NC#CC,0.445,0.526
CC#CNC(=O)NO,CC#CNC(O)N=O,1.476,1.468
CC#CNC(=O)NO,CC#CNC(O)=NO,0.419,0.402
CC#CNC(=O)NO,CC#CN=C(O)NO,0.552,0.577
CC#CNC(=O)NOC,CC#CN=C(O)NOC,0.443,0.455
CC#CNC(=O)NOC,CC#CNC(O)=NOC,0.389,0.356